Relaxed molecules, calculated positions (nm). Atoms in the order of the SMILES, hydrogens last

O=C1NC(=O)[C@H](CF)[C@H]1S

Bonds of each atom but hydrogen, with their lengths:
O1: C2 0.1203
C2: O1 0.1203, N3 0.1382, C9 0.1522
N3: C2 0.1382, C4 0.1381, H11 0.1008
C4: N3 0.1381, O5 0.1202, C6 0.1525
O5: C4 0.1202
C6: C4 0.1525, C7 0.1510, C9 0.1531, H12 0.1093
C7: C6 0.1510, F8 0.1388, H13 0.1088, H14 0.1089
F8: C7 0.1388
C9: C2 0.1522, C6 0.1531, S10 0.1809, H15 0.1089
S10: C9 0.1809, H16 0.1339

Double bonds: O1=C2, C4=O5

O1: at (0.1350, -0.2399, 0.0715)
C2: at (0.0949, -0.1360, 0.0260)
N3: at (0.1691, -0.0473, -0.0496)
C4: at (0.1001, 0.0650, -0.0909)
O5: at (0.1459, 0.1564, -0.1542)
C6: at (-0.0437, 0.0511, -0.0422)
C7: at (-0.0867, 0.1748, 0.0329)
F8: at (-0.0089, 0.1874, 0.1471)
C9: at (-0.0447, -0.0774, 0.0411)
S10: at (-0.1703, -0.1932, -0.0183)
H11: at (0.2665, -0.0622, -0.0709)
H12: at (-0.1064, 0.0416, -0.1312)
H13: at (-0.1907, 0.1676, 0.0641)
H14: at (-0.0714, 0.2636, -0.0282)
H15: at (-0.0603, -0.0558, 0.1467)
H16: at (-0.1287, -0.2963, 0.0563)

CC#C[C@](N)(C#N)CCCO

Bonds of each atom but hydrogen, with their lengths:
C1: C2 0.1459, H12 0.1087, H13 0.1089, H14 0.1087
C2: C1 0.1459, C3 0.1204
C3: C2 0.1204, C4 0.1466
C4: C3 0.1466, N5 0.1470, C6 0.1488, C8 0.1545
N5: C4 0.1470, H15 0.1014, H16 0.1013
C6: C4 0.1488, N7 0.1157
N7: C6 0.1157
C8: C4 0.1545, C9 0.1528, H17 0.1094, H18 0.1090
C9: C8 0.1528, C10 0.1524, H19 0.1091, H20 0.1093
C10: C9 0.1524, O11 0.1410, H21 0.1099, H22 0.1088
O11: C10 0.1410, H23 0.0968

Triple bonds: C2#C3, C6#N7

C1: at (-0.2637, 0.2314, 0.0942)
C2: at (-0.1854, 0.1108, 0.0692)
C3: at (-0.1204, 0.0117, 0.0481)
C4: at (-0.0411, -0.1087, 0.0214)
N5: at (-0.0443, -0.1374, -0.1227)
C6: at (-0.1003, -0.2219, 0.0977)
N7: at (-0.1436, -0.3138, 0.1531)
C8: at (0.1049, -0.0930, 0.0695)
C9: at (0.1793, 0.0329, 0.0251)
C10: at (0.2218, 0.0404, -0.1211)
O11: at (0.1187, 0.0784, -0.2094)
H12: at (-0.2248, 0.3146, 0.0360)
H13: at (-0.2597, 0.2580, 0.1997)
H14: at (-0.3677, 0.2156, 0.0669)
H15: at (-0.0001, -0.2270, -0.1402)
H16: at (-0.1404, -0.1445, -0.1539)
H17: at (0.1591, -0.1824, 0.0373)
H18: at (0.1021, -0.0956, 0.1784)
H19: at (0.1202, 0.1214, 0.0492)
H20: at (0.2699, 0.0375, 0.0860)
H21: at (0.2664, -0.0554, -0.1512)
H22: at (0.2992, 0.1163, -0.1309)
H23: at (0.0502, 0.0104, -0.2020)

FC(F)(F)c1ccc(C2=CC2)cc1

Bonds of each atom but hydrogen, with their lengths:
F1: C2 0.1341
C2: F1 0.1341, F3 0.1338, F4 0.1337, C5 0.1500
F3: C2 0.1338
F4: C2 0.1337
C5: C2 0.1500, C6 0.1390, C13 0.1392
C6: C5 0.1390, C7 0.1388, H14 0.1080
C7: C6 0.1388, C8 0.1395, H15 0.1082
C8: C7 0.1395, C9 0.1442, C12 0.1399
C9: C8 0.1442, C10 0.1300, C11 0.1503
C10: C9 0.1300, C11 0.1507, H16 0.1072
C11: C9 0.1503, C10 0.1507, H17 0.1087, H18 0.1085
C12: C8 0.1399, C13 0.1385, H19 0.1081
C13: C5 0.1392, C12 0.1385, H20 0.1080

Double bond: C9=C10
Aromatic bonds: C5:C6, C5:C13, C6:C7, C7:C8, C8:C12, C12:C13

F1: at (0.2091, 0.1105, 0.3356)
C2: at (0.0811, 0.0715, 0.3264)
F3: at (0.0066, 0.1717, 0.3744)
F4: at (0.0663, -0.0324, 0.4092)
C5: at (0.0440, 0.0365, 0.1853)
C6: at (-0.0029, 0.1356, 0.0999)
C7: at (-0.0334, 0.1038, -0.0317)
C8: at (-0.0172, -0.0266, -0.0785)
C9: at (-0.0499, -0.0589, -0.2152)
C10: at (-0.0590, -0.1442, -0.3129)
C11: at (-0.1007, -0.0030, -0.3451)
C12: at (0.0304, -0.1253, 0.0085)
C13: at (0.0610, -0.0940, 0.1399)
H14: at (-0.0162, 0.2364, 0.1363)
H15: at (-0.0706, 0.1797, -0.0992)
H16: at (-0.0472, -0.2436, -0.3514)
H17: at (-0.0353, 0.0592, -0.4056)
H18: at (-0.2063, 0.0199, -0.3553)
H19: at (0.0427, -0.2264, -0.0278)
H20: at (0.0971, -0.1703, 0.2072)